Distorted molecules, calculated positions (Å) and forces (eV/Å, ±0.009). Atoms in the order of the SMILES, hydrogens last

**C=C(C)[C@H]1C(=O)N[C@H]1OC(F)(F)F**

Energy above the relaxed shape: 1.29 eV

atom x y z Fx Fy Fz
C1 2.13 -1.35 0.00 -2.72 1.12 1.86
C2 0.77 -1.22 -0.32 6.88 -1.75 -2.68
C3 0.40 -1.47 -1.74 -2.37 -0.52 -0.77
C4 -0.25 -1.01 0.58 -0.87 5.55 4.02
C5 0.11 -0.49 2.02 1.35 -0.90 2.20
O6 0.74 -0.99 2.96 -1.71 1.31 -2.18
N7 -0.52 0.76 1.87 1.47 -4.26 -2.78
C8 -0.91 0.49 0.52 -1.07 -1.22 -0.70
O9 -0.27 1.32 -0.45 -0.66 -1.25 1.04
C10 -0.94 2.43 -0.66 1.68 2.63 0.52
F11 -0.14 3.15 -1.45 -0.59 0.42 0.20
F12 -1.14 3.18 0.53 0.08 -1.24 -1.71
F13 -2.10 2.33 -1.25 -0.69 -0.32 0.05
H14 2.43 -1.15 1.09 -0.17 -0.51 -1.84
H15 2.87 -1.54 -0.77 -0.05 -0.01 0.10
H16 -0.23 -0.64 -2.13 0.92 -0.22 -0.01
H17 1.25 -1.72 -2.39 -0.42 0.26 0.26
H18 -0.37 -2.30 -1.78 1.11 0.45 0.05
H19 -0.99 -1.70 0.60 -2.15 -2.05 0.03
H20 -0.81 1.41 2.50 -0.83 2.08 1.92
H21 -2.00 0.42 0.28 0.82 0.43 0.42

**c1cnc([C@H]2CO2)c(-c2ccncc2)c1**

Energy above the relaxed shape: 7.16 eV

atom x y z Fx Fy Fz
C1 2.27 -1.41 -1.50 4.72 -2.59 -3.63
C2 1.82 -0.75 -2.58 -5.33 2.08 -5.30
N3 0.48 0.02 -2.57 6.14 -3.59 -1.71
C4 0.04 0.10 -1.37 3.68 0.23 2.73
C5 -0.85 1.14 -1.23 -6.16 1.95 0.12
C6 -1.56 1.56 -2.38 -2.74 1.37 -2.25
O7 -2.28 0.49 -1.59 1.75 2.55 -0.72
C8 0.72 -0.34 -0.18 2.68 -4.66 -3.46
C9 0.13 -0.23 1.02 -6.41 2.84 9.23
C10 0.75 0.35 2.30 -2.12 -2.67 -4.15
C11 0.26 0.34 3.52 -4.65 -1.22 -2.04
N12 -1.09 0.05 3.73 7.03 2.76 8.45
C13 -1.75 -0.17 2.79 -8.58 -2.22 -10.32
C14 -1.31 -0.38 1.32 4.13 1.26 2.11
C15 1.78 -1.40 -0.27 -3.50 4.98 2.42
H16 3.18 -2.00 -1.75 -0.77 0.36 0.57
H17 2.10 -0.88 -3.79 -0.14 0.22 3.95
H18 -1.13 1.86 -0.50 1.21 -0.40 1.54
H19 -1.22 1.20 -3.34 -0.20 -0.05 0.14
H20 -2.08 2.66 -2.52 1.15 -2.84 1.01
H21 1.71 0.22 2.29 5.55 0.67 -0.30
H22 0.82 0.49 4.31 2.41 0.80 3.59
H23 -2.91 -0.16 3.02 1.99 -0.55 -1.07
H24 -1.89 -0.49 0.46 -1.81 -0.64 -0.79
H25 2.25 -1.69 0.65 -0.02 -0.64 -0.13

**CC/C=C/CC=O**

Energy above the relaxed shape: 1.18 eV

atom x y z Fx Fy Fz
C1 -0.15 -1.78 1.95 0.01 0.00 0.01
C2 -0.52 -1.72 0.47 -0.02 0.03 0.01
C3 0.24 -0.64 -0.25 -0.01 -0.03 0.03
C4 -0.32 0.38 -0.89 0.06 0.04 -0.10
C5 0.45 1.48 -1.57 0.25 -0.81 0.01
C6 0.32 2.76 -0.79 7.77 -14.69 6.22
O7 -0.15 3.64 -1.16 -8.42 15.98 -6.70
H8 -0.39 -0.84 2.45 0.00 -0.01 -0.01
H9 -0.69 -2.58 2.46 0.00 0.00 0.00
H10 0.92 -1.96 2.08 -0.01 0.01 0.00
H11 -1.59 -1.54 0.36 0.01 -0.01 0.00
H12 -0.30 -2.68 0.01 0.00 -0.01 0.00
H13 1.32 -0.72 -0.23 0.00 0.00 -0.01
H14 -1.40 0.47 -0.90 0.00 -0.02 0.01
H15 1.51 1.21 -1.60 -0.01 -0.03 -0.02
H16 0.09 1.65 -2.58 -0.02 0.03 0.00
H17 0.73 2.73 0.24 0.39 -0.47 0.56

**O=C(O)CC1=C[C@H]1C(=O)O**

Energy above the relaxed shape: 1.30 eV

atom x y z Fx Fy Fz
O1 2.29 1.40 2.23 2.20 1.51 1.70
C2 1.73 0.99 1.29 -2.64 -2.33 2.03
O3 1.87 1.34 0.10 2.47 2.58 -2.38
C4 0.67 -0.06 1.56 -0.60 -1.05 2.95
C5 -0.53 -0.06 0.79 -3.57 1.41 -2.50
C6 -1.59 0.51 0.20 1.01 2.85 3.45
C7 -1.30 -0.74 -0.35 3.08 -1.15 -3.08
C8 -0.49 -0.59 -1.73 -3.38 -2.44 2.03
O9 0.39 0.17 -1.92 1.79 1.48 -0.13
O10 -0.97 -1.42 -2.66 -3.16 -0.63 4.48
H11 1.29 0.94 -0.52 -1.40 -1.01 -1.44
H12 1.06 -1.07 1.51 0.64 -0.04 0.01
H13 0.39 0.07 2.68 0.51 -0.12 -1.73
H14 -2.22 1.40 0.18 0.20 -0.52 -0.21
H15 -1.92 -1.58 -0.20 -0.40 -0.97 -0.25
H16 -0.48 -1.36 -3.38 3.25 0.43 -4.93

**CN(/C=C/C(F)(F)F)Cc1ccccc1**

Energy above the relaxed shape: 0.52 eV

atom x y z Fx Fy Fz
C1 1.20 0.43 -1.65 2.06 0.09 -0.21
N2 -0.10 0.82 -1.24 1.02 1.46 1.76
C3 -1.11 0.05 -1.56 -3.47 -1.87 -1.93
C4 -1.15 -0.99 -2.48 2.15 1.14 1.68
C5 -2.36 -1.68 -2.84 -1.19 -0.31 1.18
F6 -3.47 -1.20 -2.16 0.76 -0.34 -0.72
F7 -2.33 -3.01 -2.58 0.06 0.28 0.06
F8 -2.60 -1.58 -4.13 -0.58 0.07 -0.97
C9 -0.19 1.62 0.01 0.89 -1.78 0.07
C10 0.41 0.86 1.23 -0.98 -0.11 -0.98
C11 0.03 -0.46 1.47 0.44 0.13 1.16
C12 0.50 -1.12 2.63 0.52 2.64 -1.40
C13 1.36 -0.45 3.47 0.88 0.26 0.98
C14 1.75 0.89 3.21 0.41 -0.88 1.38
C15 1.26 1.52 2.10 -0.58 -0.92 -0.37
H16 1.95 1.20 -1.33 -0.75 -0.61 -0.24
H17 1.54 -0.54 -1.23 -0.36 0.44 -0.09
H18 1.25 0.35 -2.74 -0.12 0.02 0.19
H19 -2.11 0.37 -1.18 0.84 -0.21 -0.05
H20 -0.22 -1.41 -2.88 -0.59 0.24 0.02
H21 -1.22 1.86 0.18 -0.52 0.16 0.03
H22 0.38 2.51 -0.14 0.31 0.80 -0.10
H23 -0.66 -0.97 0.83 -0.22 -0.16 -0.42
H24 0.23 -2.10 2.78 -0.59 -2.15 0.53
H25 1.78 -0.97 4.36 -0.41 0.46 -0.73
H26 2.42 1.43 3.91 -0.52 -0.53 -0.58
H27 1.51 2.50 1.89 0.53 1.66 -0.24

**C=C[C@H](N/C=C\CCl)c1ccco1**

Energy above the relaxed shape: 1.04 eV

atom x y z Fx Fy Fz
C1 -2.93 -0.09 0.86 -0.06 2.02 -3.54
C2 -1.90 -0.86 1.19 -0.01 0.23 -0.42
C3 -0.66 -1.03 0.35 0.05 0.00 -0.05
N4 0.47 -0.47 1.09 0.00 -0.02 0.00
C5 1.75 -0.76 0.67 0.02 -0.01 -0.01
C6 2.84 -0.06 1.02 -0.02 0.00 0.02
C7 2.77 1.11 1.92 0.02 0.01 -0.03
Cl8 1.98 2.56 1.14 0.00 0.00 0.00
C9 -0.77 -0.42 -1.02 0.00 -0.04 0.02
C10 -0.20 0.67 -1.59 0.00 -0.02 0.00
C11 -0.73 0.74 -2.92 0.00 0.02 -0.03
C12 -1.58 -0.31 -3.04 0.00 0.00 0.03
O13 -1.62 -1.03 -1.89 0.06 0.00 0.00
H14 -3.78 0.00 1.52 -0.10 0.17 -0.19
H15 -2.98 0.61 -0.35 0.15 -2.39 4.14
H16 -1.88 -1.40 2.13 -0.07 0.02 0.03
H17 -0.47 -2.10 0.23 0.00 0.00 0.00
H18 0.31 0.49 1.37 -0.01 0.03 0.00
H19 1.83 -1.62 0.03 0.00 0.00 0.00
H20 3.80 -0.36 0.63 0.01 0.00 -0.01
H21 3.75 1.46 2.23 0.00 0.00 0.00
H22 2.17 0.92 2.81 -0.01 -0.01 0.02
H23 0.52 1.32 -1.13 0.00 0.01 0.01
H24 -0.51 1.47 -3.68 0.00 -0.02 0.02
H25 -2.21 -0.67 -3.84 -0.01 0.00 -0.02